Distorted molecules: calculated positions (Å) and forces (eV/Å, ±0.009); atoms in the order of the SMILES, hydrogens last

# N#Cc1ccc([C@@H](C[C@@H]2CO2)C(=O)O)cc1

Energy above the relaxed shape: 1.091 eV

atom  x (Å)   y (Å)   z (Å)   Fx (eV/Å)  Fy (eV/Å)  Fz (eV/Å)
N1    -0.661  6.019   0.595   -0.119     -0.072     -0.206
C2    -0.461  4.884   0.479   0.987      -1.828     0.848
C3    -0.117  3.399   0.448   -8.045     7.216      -9.692
C4    0.567   2.810   1.279   5.310      -3.836     6.725
C5    0.814   1.453   1.127   0.132      -1.480     -0.369
C6    0.290   0.752   0.044   0.566      0.050      0.901
C7    0.540   -0.733  -0.101  0.003      -0.013     0.015
C8    -0.750  -1.539  0.055   -0.015     -0.002     -0.033
C9    -0.480  -3.015  0.066   0.001      0.001      0.009
C10   -1.166  -3.908  0.995   -0.014     -0.016     -0.009
O11   0.182   -3.496  1.242   0.015      -0.004     0.005
C12   1.174   -0.984  -1.453  0.004      -0.018     -0.023
O13   0.583   -1.327  -2.445  0.021      0.015      0.030
O14   2.496   -0.744  -1.433  -0.018     -0.002     -0.014
C15   -0.487  1.431   -0.897  -0.536     0.792      -0.522
C16   -0.739  2.786   -0.757  1.501      -0.901     1.984
H17   0.976   3.352   2.119   0.106      -0.145     0.111
H18   1.421   0.933   1.856   -0.016     -0.018     -0.035
H19   1.253   -1.043  0.663   -0.004     0.012      -0.008
H20   -1.221  -1.255  0.996   -0.001     0.005      0.005
H21   -1.434  -1.297  -0.760  -0.001     -0.003     0.007
H22   -0.095  -3.439  -0.855  -0.004     0.001      0.001
H23   -1.283  -4.954  0.745   -0.001     0.017      0.005
H24   -1.900  -3.494  1.675   0.010      0.001      -0.002
H25   2.816   -0.882  -2.335  0.002      -0.002     0.004
H26   -0.888  0.897   -1.748  -0.002     -0.050     -0.023
H27   -1.337  3.314   -1.486  0.119      0.281      0.290

# COS(=O)(=O)O

Energy above the relaxed shape: 0.180 eV

atom  x (Å)   y (Å)   z (Å)   Fx (eV/Å)  Fy (eV/Å)  Fz (eV/Å)
C1    0.489   1.410   0.094   -0.243     -1.235     0.346
O2    0.924   0.004   0.105   0.090      -0.281     -0.905
S3    -0.186  -1.073  0.337   -1.266     1.829      -0.619
O4    0.405   -2.328  0.415   1.001      -1.221     -0.365
O5    -1.018  -0.578  1.343   -0.937     0.279      1.133
O6    -1.123  -0.980  -0.981  1.166      -0.272     0.450
H7    -0.281  1.562   -0.673  0.061      -0.069     0.556
H8    0.216   1.610   1.126   -0.456     0.397      -0.306
H9    1.373   1.932   -0.166  0.723      0.497      -0.239
H10   -0.715  -1.552  -1.646  -0.139     0.072      -0.053